# Conformers, calculated (isolated molecules, atoms numbered as in the SMILES, hydrogens last, ±0.1 kcal/mol)

## COC(=O)/C(C)=C\CC(C)=O

conformer: shape | ΔE (kcal/mol)
1: C1-O2-C3-O4 0°; O2-C3-C5-C6 0°; C5-C7-C8-C9 -180°; C7-C8-C9-C10 -179° | 0.00
2: C1-O2-C3-O4 0°; O2-C3-C5-C6 -5°; C5-C7-C8-C9 -172°; C7-C8-C9-C10 176° | 0.04
3: C1-O2-C3-O4 1°; O2-C3-C5-C6 4°; C5-C7-C8-C9 -70°; C7-C8-C9-C10 158° | 0.09

## FC(F)(F)C/C=C/CS

1: F1-C2-C5-C6 -61°; C2-C5-C6-C7 120°; C6-C7-C8-S9 120°; C7-C8-S9-H16 -57° | 0.00
2: F1-C2-C5-C6 -59°; C2-C5-C6-C7 -120°; C6-C7-C8-S9 117°; C7-C8-S9-H16 -57° | 0.06
3: F1-C2-C5-C6 -62°; C2-C5-C6-C7 119°; C6-C7-C8-S9 1°; C7-C8-S9-H16 66° | 1.00
4: F1-C2-C5-C6 -59°; C2-C5-C6-C7 -119°; C6-C7-C8-S9 114°; C7-C8-S9-H16 69° | 1.03
5: F1-C2-C5-C6 -177°; C2-C5-C6-C7 -118°; C6-C7-C8-S9 112°; C7-C8-S9-H16 163° | 1.15

## FC(F)(F)C/C=C\CS

1: F1-C2-C5-C6 178°; C2-C5-C6-C7 105°; C6-C7-C8-S9 -110°; C7-C8-S9-H16 58° | 0.00
2: F1-C2-C5-C6 177°; C2-C5-C6-C7 100°; C6-C7-C8-S9 117°; C7-C8-S9-H16 -56° | 0.32
3: F1-C2-C5-C6 176°; C2-C5-C6-C7 103°; C6-C7-C8-S9 91°; C7-C8-S9-H16 172° | 0.96
4: F1-C2-C5-C6 -176°; C2-C5-C6-C7 -116°; C6-C7-C8-S9 -98°; C7-C8-S9-H16 -57° | 1.23
5: F1-C2-C5-C6 59°; C2-C5-C6-C7 130°; C6-C7-C8-S9 -99°; C7-C8-S9-H16 -56° | 1.82